Computed effects of one substituent (gas phase, 298.15 K, ±2 kJ/mol)

**Bond dissociation enthalpy**

substituent: molecule, product, bond dissociation enthalpy (kJ/mol)
fluoro: NCOC(=O)OCF, NCO[C]=O + [O]CF, 402.7
methylsulfonyl: CS(=O)(=O)COC(=O)OCN, CS(=O)(=O)C[O] + NCO[C]=O, 421.8
propargyl: C#CCCOC(=O)OCN, C#CCC[O] + NCO[C]=O, 422.7
vinyl: C=CCOC(=O)OCN, C=CC[O] + NCO[C]=O, 424.0
allyl: C=CCCOC(=O)OCN, C=CCC[O] + NCO[C]=O, 424.3
H: COC(=O)OCN, C[O] + NCO[C]=O, 424.6
4-aminophenyl: NCOC(=O)OCc1ccc(N)cc1, NCO[C]=O + Nc1ccc(C[O])cc1, 433.0

**Deprotonation enthalpy**

substituent: molecule, product, deprotonation enthalpy (kJ/mol)
methylsulfonyl: CC(=O)Nc1cccc(C(=O)NCS(C)(=O)=O)c1, CC(=O)Nc1cccc(C(=O)[N-]CS(C)(=O)=O)c1, 1399.3
nitro: CC(=O)Nc1cccc(C(=O)NC[N+](=O)[O-])c1, CC(=O)Nc1cccc(C(=O)[N-]C[N+](=O)[O-])c1, 1407.3
acetamido: CC(=O)NCNC(=O)c1cccc(NC(C)=O)c1, CC(=O)NC[N-]C(=O)c1cccc(NC(C)=O)c1, 1430.8
hydroxy: CC(=O)Nc1cccc(C(=O)NCO)c1, CC(=O)Nc1cccc(C(=O)[N-]CO)c1, 1438.4
ethynyl: C#CCNC(=O)c1cccc(NC(C)=O)c1, C#CC[N-]C(=O)c1cccc(NC(C)=O)c1, 1439.8
vinyl: C=CCNC(=O)c1cccc(NC(C)=O)c1, C=CC[N-]C(=O)c1cccc(NC(C)=O)c1, 1454.6
tert-butyl: CC(=O)Nc1cccc(C(=O)NCC(C)(C)C)c1, CC(=O)Nc1cccc(C(=O)[N-]CC(C)(C)C)c1, 1458.0
methyl: CCNC(=O)c1cccc(NC(C)=O)c1, CC[N-]C(=O)c1cccc(NC(C)=O)c1, 1465.3

substituent: molecule, product, deprotonation enthalpy (kJ/mol)
hydroxy: NCc1cccc(NC(=O)CO)c1, NCc1cccc([N-]C(=O)CO)c1, 1414.3
mercapto: NCc1cccc(NC(=O)CS)c1, NCc1cccc([N-]C(=O)CS)c1, 1423.6
methoxycarbonyl: COC(=O)CC(=O)Nc1cccc(CN)c1, COC(=O)CC(=O)[N-]c1cccc(CN)c1, 1436.1
ethynyl: C#CCC(=O)Nc1cccc(CN)c1, C#CCC(=O)[N-]c1cccc(CN)c1, 1442.7
tert-butyl: CC(C)(C)CC(=O)Nc1cccc(CN)c1, CC(C)(C)CC(=O)[N-]c1cccc(CN)c1, 1444.1
methoxy: COCC(=O)Nc1cccc(CN)c1, COCC(=O)[N-]c1cccc(CN)c1, 1450.5
H: CC(=O)Nc1cccc(CN)c1, CC(=O)[N-]c1cccc(CN)c1, 1450.7
dimethylamino: CN(C)CC(=O)Nc1cccc(CN)c1, CN(C)CC(=O)[N-]c1cccc(CN)c1, 1458.2